Geometry, calculated (isolated molecules, Å, at the energy minimum):

54
C17H30ClNO3SSi
Si -0.119 0.246 1.551
H 0.987 -3.788 0.916
H 2.604 -1.685 2.543
H -1.867 -1.493 1.865
H -3.800 3.054 -2.102
H 0.082 4.124 3.192
C 1.011 3.639 2.907
H 1.462 0.494 3.463
C -0.403 -3.155 -2.832
H -3.057 -1.104 -3.062
C -1.827 -0.505 1.408
H 1.841 4.336 2.996
C 0.119 -1.026 -1.810
C 1.097 -0.123 -1.094
C -2.865 2.623 -1.747
H 3.631 -1.348 1.135
H 1.197 2.750 3.501
H -2.139 -0.598 0.368
H -0.216 0.696 3.995
C -1.679 -2.728 -3.148
N 1.666 -1.842 0.626
H 2.087 0.182 0.733
H -3.565 0.584 -1.770
H -0.666 2.093 0.017
C 2.478 -0.160 -1.748
O 2.167 2.542 0.856
H 2.406 -0.008 -2.825
C -0.392 2.066 1.074
H 0.423 -0.909 3.668
C -1.176 -0.590 -2.141
S 0.940 3.215 1.192
H 0.300 -2.636 2.068
C 2.816 -1.970 1.501
C -2.762 1.188 -2.202
Cl 0.095 -4.763 -3.254
O 0.582 4.407 0.477
O -1.502 0.686 -1.772
H -2.553 0.130 1.922
C 0.489 -2.315 -2.180
H 3.150 -3.008 1.502
H -2.039 3.212 -2.141
C -2.064 -1.435 -2.804
H -2.365 -3.386 -3.660
H -2.827 1.117 -3.291
C 0.442 0.129 3.334
H 0.726 0.897 -1.181
H 2.968 -1.117 -1.566
H -0.247 -2.654 0.376
H -1.228 2.501 1.628
H 1.477 -2.673 -1.935
H 3.099 0.630 -1.326
C 0.621 -2.766 1.022
C 1.245 -0.445 0.421
H -2.850 2.688 -0.661

Structure: CCOc1ccc(Cl)cc1[C@H](C)[C@H](N(C)C)[Si](C)(C)CS(C)(=O)=O